Calculated positions (Å), a relaxed molecule. Atoms in no particular order

atom x y z
Br1 -3.540 0.258 2.846
H2 -1.415 -0.892 2.311
C3 -2.123 -0.349 1.692
H4 2.941 0.045 0.688
C5 0.787 -1.059 -2.217
N6 -1.639 2.015 0.981
C7 0.367 1.142 -0.522
H8 3.228 -1.321 -0.387
O9 -0.427 0.220 0.244
H10 -2.423 2.225 1.591
P11 1.734 0.286 -1.403
H12 0.779 1.901 0.143
H13 1.489 -1.752 -2.680
H14 1.712 -1.229 0.535
H15 0.159 -1.600 -1.511
C16 2.462 -0.649 -0.003
H17 -0.272 1.656 -1.241
H18 0.163 -0.640 -3.006
H19 -2.564 -1.032 0.973
C20 -1.418 0.772 0.971

Bonds of each atom but hydrogen, with their lengths:
Br1: C3 1.926
C3: Br1 1.926, H2 1.086, H19 1.085, C20 1.508
C5: P11 1.835, H13 1.090, H15 1.089, H18 1.090
N6: H10 1.015, C20 1.263
C7: O9 1.438, P11 1.838, H12 1.090, H17 1.091
O9: C7 1.438, C20 1.347
P11: C5 1.835, C7 1.838, C16 1.834
C16: H4 1.090, H8 1.089, P11 1.834, H14 1.090
C20: C3 1.508, N6 1.263, O9 1.347

Double bond: N6=C20

SMILES: CP(C)COC(=N)CBr

Atoms in the order of the SMILES: C16, P11, C5, C7, O9, C20, N6, C3, Br1